Hydrolysis of the sulfonate or sulfate with O by substituent, computed (gas phase, 298.15 K, machine-learned potential, ±0.02 eV)

| substituent | molecule | product | reaction enthalpy (eV) |
| --- | --- | --- | --- |
| formyl | CS(=O)(=O)OCC=O | CS(=O)(=O)O + O=CCO | 0.035 |
| fluoro | CS(=O)(=O)OCF | CS(=O)(=O)O + OCF | 0.042 |
| carboxy | CS(=O)(=O)OCC(=O)O | CS(=O)(=O)O + O=C(O)CO | 0.057 |
| chloromethyl | CS(=O)(=O)OCCCl | CS(=O)(=O)O + OCCCl | 0.082 |
| oxiranyl | CS(=O)(=O)OCC1CO1 | CS(=O)(=O)O + OCC1CO1 | 0.099 |
| allyl | C=CCCOS(C)(=O)=O | C=CCCO + CS(=O)(=O)O | 0.150 |
| 2-oxopropyl | CC(=O)CCOS(C)(=O)=O | CC(=O)CCO + CS(=O)(=O)O | 0.162 |
| 2-furyl | CS(=O)(=O)OCc1ccco1 | CS(=O)(=O)O + OCc1ccco1 | 0.168 |
| isopropenyl | C=C(C)COS(C)(=O)=O | C=C(C)CO + CS(=O)(=O)O | 0.181 |
| ethyl | CCCOS(C)(=O)=O | CCCO + CS(=O)(=O)O | 0.227 |
| isopropyl | CC(C)COS(C)(=O)=O | CC(C)CO + CS(=O)(=O)O | 0.231 |
| 4-fluorophenyl | CS(=O)(=O)OCc1ccc(F)cc1 | CS(=O)(=O)O + OCc1ccc(F)cc1 | 0.268 |